Conformers of O=C(CS)C(=O)CCCl (calculated, isolated molecules, atoms numbered as in the SMILES, hydrogens last, ±0.4 kJ/mol)

| conformer | shape | energy above the lowest (kJ/mol) |
| --- | --- | --- |
| 1 | O1-C2-C3-S4 -109°; C2-C3-S4-H12 -77°; O1-C2-C5-O6 -163°; C2-C5-C7-C8 166°; C5-C7-C8-Cl9 -71° | 0.00 |
| 2 | O1-C2-C3-S4 107°; C2-C3-S4-H12 78°; O1-C2-C5-O6 171°; C2-C5-C7-C8 -179°; C5-C7-C8-Cl9 -179° | 0.06 |
| 3 | O1-C2-C3-S4 -107°; C2-C3-S4-H12 -79°; O1-C2-C5-O6 -172°; C2-C5-C7-C8 -163°; C5-C7-C8-Cl9 72° | 0.36 |
| 4 | O1-C2-C3-S4 -16°; C2-C3-S4-H12 30°; O1-C2-C5-O6 -179°; C2-C5-C7-C8 -180°; C5-C7-C8-Cl9 179° | 4.13 |
| 5 | O1-C2-C3-S4 -16°; C2-C3-S4-H12 30°; O1-C2-C5-O6 176°; C2-C5-C7-C8 -161°; C5-C7-C8-Cl9 71° | 4.23 |